Enthalpies of isomers (computed, isolated molecules, 298.15 K, from a machine-learned potential, ±0.011 eV):

C10H18F3OP

isomer,relative enthalpy (eV)
CP(C)C[C@H]1CCC[C@H](OC(F)(F)F)C1,0.004
CP(C)C[C@H]1CCC[C@@H](OC(F)(F)F)C1,0.000

C11H12FNO2

isomer,relative enthalpy (eV)
N#Cc1ccc(C[C@H](O)[C@H](O)CF)cc1,0.024
N#Cc1ccc(C[C@H](O)[C@@H](O)CF)cc1,0.000

C12H18F4N2O3

isomer,relative enthalpy (eV)
CC(=O)[C@H]1C[C@H](OC(F)(F)F)[C@H](N(C)C)[C@@](F)(C(N)=O)C1,0.115
CC(=O)[C@H]1C[C@@H](OC(F)(F)F)[C@H](N(C)C)[C@](F)(C(N)=O)C1,0.021
CC(=O)[C@H]1C[C@@H](OC(F)(F)F)[C@H](N(C)C)[C@@](F)(C(N)=O)C1,0.000

C12H13NO2

isomer,relative enthalpy (eV)
COC(=O)/C=C(\c1ccncc1)C1CC1,0.045
COC(=O)/C=C(/c1ccncc1)C1CC1,0.000